Calculated geometry (gas phase, Å, at the energy minimum):

O=S(=O)(CCC(F)(F)F)[C@@H]1SC[C@H](C(F)F)[C@@H](S(=O)(=O)CCl)S1, C9H12ClF5O4S4:

35
C9H12ClF5O4S4
C 1.189 1.152 4.038
O 2.855 -0.578 -0.189
O -3.666 -0.749 -1.319
H -0.076 0.749 1.245
C -1.202 0.035 -1.822
S -2.768 0.289 -0.922
H -1.800 -2.015 -2.018
H -4.238 2.075 -1.068
C 0.173 -2.022 -1.133
S -0.149 -1.503 0.559
F -0.122 -2.897 -3.764
H 1.187 -1.727 -1.402
H 3.499 -0.679 2.250
H 3.153 0.480 4.263
C 0.413 0.196 0.447
O -2.544 0.582 0.462
F 1.319 1.963 5.088
F 0.556 0.048 4.455
Cl -3.628 1.785 -3.334
H 0.123 -3.108 -1.135
C 2.509 -0.237 2.358
F -1.310 -1.172 -4.389
H -1.424 0.509 -2.783
C -3.319 1.852 -1.603
S 2.203 0.346 0.692
C -0.872 -1.445 -2.086
C -0.365 -1.588 -3.507
S 0.117 1.042 -1.146
H 1.811 -1.049 2.559
F 0.374 1.761 3.165
H 2.961 1.757 3.060
C 2.533 0.832 3.440
H 0.550 -1.026 -3.699
H -2.555 2.595 -1.386
O 2.513 1.746 0.626

Rotational constants (GHz): 0.295, 0.115, 0.098

O=S(=O)(CC[C@@H]1CCc2ncccc21)[C@H]1CCCSNC1, C15H22N2O2S2:

43
C15H22N2O2S2
O 1.651 0.052 -2.037
H -3.961 0.632 2.161
C -1.741 3.602 1.456
C -0.404 4.245 -0.394
C -3.298 1.454 1.932
H 0.584 4.597 -0.688
C 0.629 -2.935 -1.783
C 0.873 0.620 0.393
C -2.387 1.368 0.881
C -0.489 2.702 -0.365
N -2.598 3.698 2.467
H 1.157 2.622 1.017
H 0.463 -6.174 -0.452
H 0.038 4.768 1.691
C 2.420 -2.171 -0.076
H 0.272 -2.226 0.223
H 1.613 2.334 -0.656
H 3.085 -1.628 -0.749
H -1.124 4.625 -1.119
H 1.521 -3.097 -2.391
C 0.008 -4.267 -1.361
H 3.501 -3.819 -0.748
H 0.086 0.326 1.088
H -0.467 -4.717 -2.236
O -0.740 -0.270 -1.461
S 0.648 -0.344 -1.085
C 0.979 -2.038 -0.588
H 1.841 0.336 0.804
H -4.062 2.695 3.510
C -3.359 2.617 2.690
H -1.311 5.675 1.026
C 0.988 -5.280 -0.795
S 1.958 -4.753 0.641
C -0.818 4.705 1.015
N 2.930 -3.528 0.030
H -0.094 -2.414 -2.411
H -0.746 2.291 -1.340
C 0.854 2.117 0.096
H 1.697 -5.596 -1.563
H -2.319 0.486 0.257
H 2.489 -1.707 0.908
H -0.785 -4.075 -0.636
C -1.581 2.472 0.649

Rotational constants (GHz): 0.567, 0.124, 0.115

O=S(=O)(CC[C@@H]1OCCO[C@H]2SC[C@H]12)c1cc(Br)n[nH]1, C11H15BrN2O4S2:

35
C11H15BrN2O4S2
C -2.009 -0.735 0.280
O 1.471 1.844 -3.655
H -2.755 -0.235 -0.339
H -0.351 -2.771 1.392
Br -3.505 3.198 -0.328
C 1.529 -0.820 -0.726
C -1.704 2.810 -0.602
H -3.155 -0.241 2.021
H -1.819 0.877 1.672
C 0.352 -1.952 1.236
C -1.120 2.317 -1.778
O 2.724 1.886 -1.492
C -2.120 -0.175 1.690
C 1.681 -2.363 1.892
S 1.098 -1.714 3.511
N 0.329 2.572 -0.145
S 1.580 1.505 -2.271
H 1.909 -3.425 1.894
H 1.189 2.649 0.372
C 1.375 -0.255 -2.141
N -0.829 2.975 0.385
H 0.341 0.094 2.060
H 2.322 -1.567 -0.727
H -2.215 -1.809 0.268
H -1.586 2.092 -2.719
C 0.206 2.177 -1.430
C -0.012 -0.915 2.301
H 2.148 -0.619 -2.819
H 0.403 -0.476 -2.578
H -0.016 -2.299 -0.863
C 0.253 -1.459 -0.209
H 1.848 -0.034 -0.038
O -1.358 -0.885 2.658
O -0.747 -0.452 -0.317
H 2.542 -1.797 1.546

Rotational constants (GHz): 0.280, 0.189, 0.128

O=S(=O)(CCCO)[C@@H]1Cc2ncnnc2CCO1, C10H15N3O4S:

33
C10H15N3O4S
N -0.382 3.464 2.649
O -0.987 0.101 0.971
H 0.827 -0.648 1.670
H -0.666 2.158 -1.651
H -0.339 -2.500 0.237
H 1.655 1.505 1.189
H -1.830 0.337 -0.804
N -1.231 4.469 2.399
O 1.502 -0.742 -0.702
C -0.830 0.428 -0.379
C 0.851 1.497 1.926
C -0.637 2.790 0.379
H -0.417 -3.360 -2.707
C 1.449 -3.646 -1.686
C -1.730 4.572 1.179
H -0.527 -4.396 -1.285
C 0.119 0.153 1.882
H -0.357 -0.035 2.841
H 2.180 -2.679 -0.192
H 1.702 -4.615 -2.112
H -1.650 -2.204 -0.923
S 0.170 -0.793 -1.263
C -0.265 1.823 -0.700
O -0.007 -0.562 -2.668
H 1.903 -2.879 -2.315
C -0.069 -3.489 -1.682
N -1.481 3.771 0.128
C -0.081 2.634 1.664
H -2.412 5.395 1.019
C -0.574 -2.339 -0.813
H 0.823 1.774 -0.782
O 1.997 -3.605 -0.381
H 1.296 1.621 2.911

Rotational constants (GHz): 1.097, 0.208, 0.191

O=S(=O)(CCCO)Cn1cnnc1/C=N/O, C7H12N4O4S:

28
C7H12N4O4S
H 3.224 0.122 -1.204
N 1.763 0.131 0.269
H -0.649 -1.151 -0.396
H -1.646 -0.624 2.460
H -0.496 -2.729 2.482
H -0.016 1.699 0.204
N 1.599 0.632 -3.238
O 1.007 -1.412 3.058
H -1.359 1.853 -3.363
C -0.388 1.459 -3.120
O -2.786 1.317 0.800
H 1.396 -2.165 3.506
S -2.107 0.649 -0.270
O -2.775 0.380 -1.509
N 0.029 1.273 -1.832
H -2.230 -1.581 0.265
H 0.611 -2.223 1.195
C -1.410 -0.865 0.332
N 0.525 1.085 -3.971
C 0.071 -1.887 2.084
H 2.276 -0.535 1.929
H -0.237 0.179 1.796
C 2.196 0.317 -0.919
O 2.763 -0.301 1.120
C 1.290 0.745 -1.968
H -1.127 2.670 -0.795
C -0.841 -0.724 1.736
C -0.682 1.686 -0.652

Rotational constants (GHz): 0.587, 0.435, 0.276

O=S(=O)(CCCO)Cn1cnnc1/C=N\O, C7H12N4O4S:

28
C7H12N4O4S
O -0.106 0.842 -1.391
H 2.243 -2.707 -1.686
O 0.905 -0.405 2.770
H 1.366 -0.302 -0.077
H 0.033 1.798 3.333
C -0.251 2.296 2.424
H -2.274 3.178 -1.241
H -1.940 0.073 2.031
C 1.236 -2.370 -1.945
O 1.302 -1.122 -2.637
C -1.160 0.252 1.290
C -0.956 2.616 0.409
N -1.131 1.658 -1.849
H -1.536 0.009 0.301
C 0.405 -2.177 -0.696
H 1.977 -1.745 0.747
O -0.688 -2.163 2.014
H -0.563 -1.765 -0.985
H 1.871 -1.213 -3.402
N -0.650 3.784 0.912
S 0.079 -0.980 1.750
H 0.215 -3.148 -0.241
H 0.770 -3.126 -2.580
N -0.714 1.621 1.327
H 0.176 0.320 -2.156
C 1.088 -1.275 0.322
N -0.186 3.577 2.194
C -1.511 2.474 -0.940

Rotational constants (GHz): 0.641, 0.411, 0.283